# Computed bond dissociation enthalpies (isolated molecules, 298.15 K, some bonds left out, ±0.4 kcal/mol)

## O=[N+]([O-])N1CCOCC1

bond: radicals formed | bond dissociation enthalpy (kcal/mol)
C-H: O=[N+]([O-])N1[CH]COCC1 + [H] (hydrogen atom) | 94.5
C-H: O=[N+]([O-])N1C[CH]OCC1 + [H] (hydrogen atom) | 97.5
N-N: O=[N+][O-] + C1COCC[N]1 | 47.7

## Cc1cnc(N)[nH]1

C-C: [CH3] (methyl radical) + Nc1nc[c][nH]1 | 111.5
C-N: Cc1cn[c][nH]1 + [NH2] (amino radical) | 109.4
C-H: [CH2]c1cnc(N)[nH]1 + [H] (hydrogen atom) | 86.4
C-H: Cc1[c]nc(N)[nH]1 + [H] (hydrogen atom) | 117.8
N-H: Cc1cnc([NH])[nH]1 + [H] (hydrogen atom) | 82.3
N-H: CC1=CN=C(N)[N]1 + [H] (hydrogen atom) | 78.0

## C=CC=CS

C-C: [CH]=C (vinyl radical) + [CH]=CS | 116.2
C-S: [CH]=CC=C + [SH] (sulfanyl radical) | 87.6
C-H: [CH]=CC=CS + [H] (hydrogen atom) | 111.9
C-H: C=[C]C=CS + [H] (hydrogen atom) | 97.7
C-H: C=C[C]=CS + [H] (hydrogen atom) | 102.7
C-H: C=CC=[C]S + [H] (hydrogen atom) | 105.4
S-H: C=CC=C[S] + [H] (hydrogen atom) | 76.9

## COC(C)COC(C)=O

C-O: [CH3] (methyl radical) + CC(=O)OCC(C)[O] | 84.8
C-O: C[O] (methoxy radical) + C[CH]COC(C)=O | 86.3
C-C: CO[CH]COC(C)=O + [CH3] (methyl radical) | 85.6
C-C: C[CH]OC + [CH2]OC(C)=O | 85.2
C-O: [CH2]C(C)OC + CC([O])=O | 90.0
C-O: COC(C)C[O] + C[C]=O (acetyl radical) | 99.0
C-C: COC(C)CO[C]=O + [CH3] (methyl radical) | 94.6
C-H: [CH2]OC(C)COC(C)=O + [H] (hydrogen atom) | 95.9
C-H: CO[C](C)COC(C)=O + [H] (hydrogen atom) | 94.5
C-H: [CH2]C(COC(C)=O)OC + [H] (hydrogen atom) | 102.5
C-H: COC(C)[CH]OC(C)=O + [H] (hydrogen atom) | 99.6
C-H: [CH2]C(=O)OCC(C)OC + [H] (hydrogen atom) | 98.7

## COC(=O)COO

C-O: [CH3] (methyl radical) + [O]C(=O)COO | 90.7
C-O: C[O] (methoxy radical) + O=[C]COO | 101.0
C-O: [CH2]C(=O)OC + [O]O | 65.8
O-O: COC(=O)C[O] + [OH] (hydroxyl radical) | 47.9
C-H: [CH2]OC(=O)COO + [H] (hydrogen atom) | 100.0
O-H: COC(=O)CO[O] + [H] (hydrogen atom) | 90.4